# Computed enthalpies of isomers (isolated molecules, 298.15 K)

## C10H11N (±0.02 eV)

isomer,enthalpy above the lowest of these (eV)
C#Cc1ccc(C(C)C)cn1,1.075
C#CCCc1cccc(N)c1,0.893
C#Cc1ccc(N)c(C)c1C,0.639
C=C(N)/C=C/c1ccccc1,0.081
Cc1ccc(/C=C/C=N)cc1,0.000

## C5H9ClN2O2 (±0.02 eV)

isomer,enthalpy above the lowest of these (eV)
NC(=O)N1CCO[C@H](Cl)C1,0.771
CC(=O)CNC(=O)NCCl,0.478
CC(=O)NCNC(=O)CCl,0.187
CC(=O)NC[C@H](Cl)C(N)=O,0.000

## C5H13NSi (±0.007 eV)

isomer,enthalpy above the lowest of these (eV)
CN(C)[C@H]1C[C@@H]1[SiH3],0.009
CN(C)[C@H]1C[C@H]1[SiH3],0.000

## C6H7NO2 (±0.008 eV)

isomer,enthalpy above the lowest of these (eV)
C/C(=N\O)c1ccco1,0.036
C/C(=N/O)c1ccco1,0.000

## C9H16BN5O4 (±0.013 eV)

isomer,enthalpy above the lowest of these (eV)
N#CCN(B(O)O)[C@H]1NC[C@H]2OCC[C@]2(/C=N/O)N1,0.408
N#CCN(B(O)O)[C@H]1NC[C@@H]2OCC[C@]2(/C=N\O)N1,0.056
N#CCN(B(O)O)[C@H]1NC[C@H]2OCC[C@@]2(/C=N/O)N1,0.039
N#CCN(B(O)O)[C@H]1NC[C@@H]2OCC[C@]2(/C=N/O)N1,0.000

## C5H8N2O4S (±0.02 eV)

isomer,enthalpy above the lowest of these (eV)
CC(=O)NCSC(=O)C[N+](=O)[O-],2.041
C[S@](=O)CC(=O)O/N=C/C(N)=O,1.517
CS(=O)(=O)COC(=O)[C@H](N)C#N,0.638
CS(=O)(=O)[C@H](N)C(=O)OCC#N,0.527
COC(=O)NC(=S)NOC(C)=O,0.389
COC(=O)CS(=O)(=O)NCC#N,0.345
CC(=O)OCS(=O)(=O)NCC#N,0.328
COC(=O)CNS(=O)(=O)CC#N,0.302
CS(=O)(=O)[C@H](NCC#N)C(=O)O,0.200
CS(=O)(=O)COC(=O)NCC#N,0.192
CS(=O)(=O)CNC(=O)OCC#N,0.069
CC(=O)OCNS(=O)(=O)CC#N,0.000

## C8H11NO3 (±0.01 eV)

isomer,enthalpy above the lowest of these (eV)
C=C/C=C(\OC)C(=O)NC(C)=O,0.027
C=C/C=C(/OC)C(=O)NC(C)=O,0.000

## C12H22BrNO2S (±0.012 eV)

isomer,enthalpy above the lowest of these (eV)
CC[C@H]1C[C@](CC)(C(N)=O)S[C@H](CCO)[C@H]1Br,0.147
CC[C@H]1C[C@](CC)(C(N)=O)S[C@H](CCO)[C@@H]1Br,0.137
CC[C@H]1C[C@](CC)(C(N)=O)S[C@@H](CCO)[C@@H]1Br,0.075
CC[C@H]1C[C@](CC)(C(N)=O)S[C@@H](CCO)[C@H]1Br,0.000